Bond lengths and angles of C#Cc1c[nH]cn1 (calculated, isolated molecules, atoms numbered as in the SMILES, hydrogens last)

bond: length (Å)
C1#C2: 1.206
C2-C3: 1.422
C3:C4: 1.372
C4:N5: 1.369
N5:C6: 1.361
C6:N7: 1.308
N7:C3: 1.383

angle: value (degrees)
C1-C2-C3: 179.4
C2-C3-C4: 127.1
C2-C3-N7: 122.6
C4-C3-N7: 110.3
C3-C4-N5: 105.3
C4-N5-C6: 107.3
N5-C6-N7: 112.0
C6-N7-C3: 105.1